## Geometry, calculated (gas phase, Å, at the energy minimum)

### CC(C)(C(=O)O)[C@@](O)(CCl)C(F)(F)n1cnnc1N(O)/C=N/O, C10H14ClF2N5O5

Rotational constants (GHz): 0.360, 0.199, 0.155

37
C10H14ClF2N5O5
C -1.0230 1.5976 2.6654
C -1.1853 0.3193 1.8365
C -2.6022 -0.2400 2.0589
C -0.2525 -0.7736 2.3636
O -0.0179 -1.8218 1.8018
O 0.2368 -0.5150 3.5778
C -0.9452 0.5108 0.2973
O -0.9141 -0.7201 -0.3834
C -2.0924 1.1917 -0.4673
Cl -2.5338 2.8700 -0.0812
C 0.4164 1.2151 0.0315
F 1.3692 0.6346 0.7801
F 0.3786 2.5180 0.3661
N 0.8229 1.1613 -1.3459
C 0.4700 2.0670 -2.3124
N 0.7847 1.6294 -3.4974
N 1.3800 0.3920 -3.3316
C 1.3839 0.1309 -2.0563
N 1.8848 -1.0255 -1.4516
O 3.1474 -0.7832 -0.8591
C 1.8668 -2.1517 -2.2701
N 2.9038 -2.8852 -2.3298
O 2.6664 -3.9945 -3.1531
H -1.6474 2.3883 2.2644
H 0.0056 1.9433 2.6950
H -1.3360 1.3935 3.6866
H -2.7994 -1.0918 1.4114
H -3.3393 0.5397 1.8740
H -2.7089 -0.5570 3.0957
H 0.7671 -1.2852 3.8238
H -0.4902 -1.3779 0.1977
H -2.9780 0.5848 -0.3243
H -1.8376 1.1652 -1.5229
H 0.0068 3.0115 -2.0865
H 3.7740 -1.2283 -1.4553
H 0.9436 -2.3382 -2.8024
H 3.4947 -4.4750 -3.0966

### O=N[C@@H](CF)C1CCC1, C6H10FNO

Rotational constants (GHz): 2.501, 1.103, 0.817

19
C6H10FNO
O 1.1765 -2.7871 -0.1304
N 0.1091 -2.3016 -0.4144
C 0.2031 -0.8831 -0.8530
C -0.6553 -0.7167 -2.0796
F -0.0796 -1.3785 -3.1511
C -0.3226 -0.0440 0.2979
C -0.1766 1.4927 0.1996
C 0.1430 1.5054 1.7106
C 0.5016 0.0069 1.6032
H 1.2483 -0.6462 -1.0642
H -0.7459 0.3365 -2.3427
H -1.6442 -1.1431 -1.9124
H -1.3572 -0.3181 0.5139
H 0.7013 1.7583 -0.3902
H -1.0311 2.0659 -0.1525
H -0.7576 1.6560 2.3028
H 0.9158 2.1860 2.0572
H 1.5616 -0.1337 1.3917
H 0.2100 -0.6556 2.4138

### CC(=O)Nc1ccc(C(C)C)[nH]1, C9H14N2O

Rotational constants (GHz): 1.703, 0.541, 0.451

26
C9H14N2O
C 0.3800 -1.9165 3.9184
C 0.3171 -1.1541 2.6205
O 0.6642 0.0170 2.5451
N -0.1653 -1.8503 1.5581
C -0.3466 -1.3477 0.2648
C -0.8412 -1.9770 -0.8497
C -0.8083 -1.0079 -1.8954
C -0.3004 0.1606 -1.3825
C -0.0485 1.4889 -2.0193
C -0.8833 2.5914 -1.3672
C 1.4363 1.8526 -1.9958
N -0.0210 -0.0642 -0.0540
H -0.3834 -1.5224 4.5867
H 1.3489 -1.7374 4.3758
H 0.2265 -2.9862 3.7961
H -0.4246 -2.8096 1.6970
H -1.1841 -2.9957 -0.9073
H -1.1253 -1.1534 -2.9138
H -0.3623 1.3883 -3.0603
H -0.7206 3.5455 -1.8687
H -0.6059 2.7160 -0.3191
H -1.9448 2.3531 -1.4077
H 2.0347 1.0829 -2.4802
H 1.7919 1.9590 -0.9694
H 1.6083 2.8003 -2.5062
H 0.3580 0.5670 0.6340